Tautomeric equilibria (calculated, isolated molecules, 298.15 K, ±0.4 kcal/mol)

tautomer A: tautomer B, ΔH (A to B) (kcal/mol), ΔG (A to B) (kcal/mol)
CS(=O)NC(=S)NBr: CS(=O)NC(S)=NBr, 4.7, 4.3
CS(=O)NC(=S)NBr: CS(=O)N=C(S)NBr, 4.1, 4.6
O=CC=CC(O)C=O: O=CCC=C(O)C=O, -4.1, -3.7
O=CC=CC(O)C=O: O=CC(=O)CC=CO, -2.3, -1.8
O=CC=CC(O)C=O: O=CC=CC(O)=CO, -4.8, -3.7
O=CC=CC(O)C=O: O=CC(O)=CC=CO, -6.2, -5.7
NC=C[N+](=O)[O-]: N=CC[N+](=O)[O-], 8.1, 7.3
NC=C[N+](=O)[O-]: NC=C=[N+]([O-])O, 45.5, 44.1
NC=C[N+](=O)[O-]: N=CC=[N+]([O-])O, 11.4, 12.2
CCC(O)=CC(F)(F)F: CC=C(O)CC(F)(F)F, 0.5, 0.2
CCC(O)=CC(F)(F)F: CCC(=O)CC(F)(F)F, -8.6, -8.9
O=C(O)CC(=O)OCO: O=C(C=C(O)O)OCO, 6.9, 8.2
O=C(O)CC(=O)OCO: O=C(O)C=C(O)OCO, 8.2, 9.5
CSCC(=N)O: CSC=C(N)O, 8.0, 7.6
CSCC(=N)O: CSCC(N)=O, -12.0, -12.4
NC(CCO)C[N+](=O)[O-]: NC(C=[N+]([O-])O)CCO, 10.6, 10.6